**Isomers (computed, isolated molecules, 298.15 K)**

C5H9FN2O (±0.4 kcal/mol):

| isomer | enthalpy above the lowest of these (kcal/mol) |
| --- | --- |
| NC(=O)N1CC[C@@H](F)C1 | 0.0 |
| C/N=C(\F)CNC(C)=O | 11.8 |
| C=CCNC(=O)NCF | 16.7 |
| C/N=C(/CF)CC(N)=O | 18.8 |
| C=CCNC(=O)[C@@H](N)F | 20.7 |
| C=C[C@@H](N)C(=O)NCF | 21.7 |
| O=C(NCF)NC1CC1 | 22.0 |
| CC(=O)NC/N=C/CF | 23.6 |
| NC[C@@H]1NC(=O)[C@H]1CF | 26.2 |
| NC(=O)[C@@H]1CCN(F)C1 | 46.7 |
| O=CN1CCN(F)CC1 | 58.1 |
| O=C(NF)NC1CCC1 | 71.7 |

C10H12BrF2N5O3 (±0.9 kcal/mol):

| isomer | enthalpy above the lowest of these (kcal/mol) |
| --- | --- |
| O=C(NC(F)F)c1nc(Br)nn1C(=O)N[C@@H]1CCCCO1 | 0.0 |
| CO/C(=N/[C@@]1(CC(N)=O)O[C@@H](Br)[C@H]1C(F)F)c1ncn[nH]1 | 25.3 |